Bond strengths of CC(C)c1ccc2cc(Br)oc2c1, computed (isolated molecules, 298.15 K, ±2 kJ/mol)

bond: radicals formed | bond dissociation enthalpy (kJ/mol)
- C-H: CC(C)c1ccc2[c]c(Br)oc2c1 + hydrogen atom, [H] | 506.9
- C-H: CC(C)c1[c]c2oc(Br)cc2cc1 + hydrogen atom, [H] | 480.1
- C-H: CC(C)c1c[c]c2cc(Br)oc2c1 + hydrogen atom, [H] | 474.6
- C-H: CC(C)c1[c]cc2cc(Br)oc2c1 + hydrogen atom, [H] | 471.0
- C-H: [CH2]C(C)c1ccc2cc(Br)oc2c1 + hydrogen atom, [H] | 424.9
- C-C: isopropyl radical, C[CH]C + Brc1cc2cc[c]cc2o1 | 423.4
- C-H: C[C](C)c1ccc2cc(Br)oc2c1 + hydrogen atom, [H] | 360.2
- C-Br: CC(C)c1ccc2c[c]oc2c1 + bromine atom, [Br] | 360.2
- C-C: methyl radical, [CH3] + C[CH]c1ccc2cc(Br)oc2c1 | 316.2